Conformers (computed, gas phase, atoms numbered as in the SMILES, hydrogens last, ±0.1 kcal/mol):

COC(=O)Sc1sncc1N:

{"conformer": "1", "shape": "C1-O2-C3-O4 -1°; O2-C3-S5-C6 174°; C3-S5-C6-S7 -126°; C9-C10-N11-H16 11°; hydrogen bond N11-H···O4 2.17 Å", "energy_above_the_lowest_kcal_per_mol": 0.00}
{"conformer": "2", "shape": "C1-O2-C3-O4 0°; O2-C3-S5-C6 176°; C3-S5-C6-S7 -99°; C9-C10-N11-H16 163°", "energy_above_the_lowest_kcal_per_mol": 0.26}
{"conformer": "3", "shape": "C1-O2-C3-O4 0°; O2-C3-S5-C6 -178°; C3-S5-C6-S7 -94°; C9-C10-N11-H16 -34°", "energy_above_the_lowest_kcal_per_mol": 0.41}
{"conformer": "4", "shape": "C1-O2-C3-O4 178°; O2-C3-S5-C6 175°; C3-S5-C6-S7 -126°; C9-C10-N11-H16 136°; hydrogen bond N11-H···O4 2.14 Å", "energy_above_the_lowest_kcal_per_mol": 4.51}

COC(=O)c1[nH]c(C#N)c(F)c1N(N)[C@](O)(CN)S(N)(=O)=O:

{"conformer": "1", "shape": "C1-O2-C3-O4 0°; O2-C3-C5-N6 11°; C10-C12-N13-N14 102°; C12-N13-N14-H27 -57°; C12-N13-C15-O16 90°; hydrogen bond N14-H···O4 2.30 Å; hydrogen bond O16-H···O22 2.03 Å", "energy_above_the_lowest_kcal_per_mol": 0.00}
{"conformer": "2", "shape": "C1-O2-C3-O4 9°; O2-C3-C5-N6 -159°; C10-C12-N13-N14 117°; C12-N13-N14-H27 -71°; C12-N13-C15-O16 -74°; hydrogen bond O16-H···N18 1.87 Å; hydrogen bond N18-H···O21 2.28 Å", "energy_above_the_lowest_kcal_per_mol": 0.09}
{"conformer": "3", "shape": "C1-O2-C3-O4 0°; O2-C3-C5-N6 11°; C10-C12-N13-N14 -120°; C12-N13-N14-H27 144°; C12-N13-C15-O16 100°; hydrogen bond N14-H···O21 2.15 Å; hydrogen bond O16-H···O4 1.88 Å", "energy_above_the_lowest_kcal_per_mol": 1.70}
{"conformer": "4", "shape": "C1-O2-C3-O4 0°; O2-C3-C5-N6 3°; C10-C12-N13-N14 46°; C12-N13-N14-H27 56°; C12-N13-C15-O16 96°; hydrogen bond O16-H···O22 1.97 Å; hydrogen bond N20-H···O4 2.21 Å", "energy_above_the_lowest_kcal_per_mol": 1.78}
{"conformer": "5", "shape": "C1-O2-C3-O4 5°; O2-C3-C5-N6 -174°; C10-C12-N13-N14 -43°; C12-N13-N14-H27 48°; C12-N13-C15-O16 40°", "energy_above_the_lowest_kcal_per_mol": 2.83}

COC(=O)c1[nH]ccc1C(N)=O:

{"conformer": "1", "shape": "C1-O2-C3-O4 0°; O2-C3-C5-N6 -1°; C8-C9-C10-N11 -178°; C9-C10-N11-H19 -1°; hydrogen bond N11-H···O4 1.85 Å", "energy_above_the_lowest_kcal_per_mol": 0.00}
{"conformer": "2", "shape": "C1-O2-C3-O4 0°; O2-C3-C5-N6 180°; C8-C9-C10-N11 -179°; C9-C10-N11-H19 -179°", "energy_above_the_lowest_kcal_per_mol": 2.32}
{"conformer": "3", "shape": "C1-O2-C3-O4 3°; O2-C3-C5-N6 -169°; C8-C9-C10-N11 42°; C9-C10-N11-H19 174°", "energy_above_the_lowest_kcal_per_mol": 5.37}

COC(=O)c1[nH]cnc1C#Cc1ccccn1:

{"conformer": "1", "shape": "C1-O2-C3-O4 0°; O2-C3-C5-N6 -180°", "energy_above_the_lowest_kcal_per_mol": 0.00}
{"conformer": "2", "shape": "C1-O2-C3-O4 0°; O2-C3-C5-N6 180°", "energy_above_the_lowest_kcal_per_mol": 0.90}
{"conformer": "3", "shape": "C1-O2-C3-O4 0°; O2-C3-C5-N6 1°", "energy_above_the_lowest_kcal_per_mol": 1.86}
{"conformer": "4", "shape": "C1-O2-C3-O4 0°; O2-C3-C5-N6 -1°", "energy_above_the_lowest_kcal_per_mol": 2.81}